**Vibrations (computed, gas phase, harmonic)**

**CC(=O)c1ccc2ccc(Br)cc2n1, C11H8BrNO**

Harmonic vibrations (cm^-1): 45, 82, 100, 111, 136, 209, 241, 255, 263, 342, 382, 409, 479, 489, 504, 584, 606, 610, 632, 685, 686, 786, 791, 815, 871, 906, 921, 958, 970, 978, 1007, 1046, 1080, 1110, 1147, 1162, 1209, 1266, 1288, 1336, 1362, 1402, 1408, 1447, 1465, 1474, 1475, 1534, 1601, 1636, 1654, 1755, 3059, 3131, 3172, 3184, 3185, 3215, 3218, 3225
Zero-point energy: 4.407 eV
Entropy at 298.15 K (vibrations below 60 cm^-1 counted as 60): 460.9 J/(mol K)
Rotational constants (GHz): 1.328, 0.225, 0.193

**C=C[C@@H](O/C=C/C(C)C)B(O)O, C8H15BO3**

Harmonic vibrations (cm^-1): 35, 41, 59, 83, 106, 124, 172, 203, 226, 232, 254, 279, 301, 348, 385, 449, 466, 499, 539, 575, 586, 624, 649, 675, 828, 836, 880, 930, 936, 954, 962, 973, 983, 999, 1021, 1029, 1044, 1129, 1140, 1157, 1209, 1220, 1223, 1296, 1319, 1335, 1344, 1350, 1390, 1396, 1401, 1420, 1448, 1460, 1493, 1496, 1508, 1516, 1686, 1705, 3015, 3027, 3027, 3030, 3098, 3104, 3116, 3118, 3158, 3160, 3170, 3186, 3256, 3840, 3851
Zero-point energy: 6.204 eV
Entropy at 298.15 K (vibrations below 60 cm^-1 counted as 60): 495.1 J/(mol K)
Rotational constants (GHz): 1.402, 0.497, 0.430